## Enthalpies of homolysis, calculated (gas phase, 298.15 K, some bonds left out, machine-learned potential, ±2 kJ/mol)

### CS(=O)(=O)COC(=O)C(N)C(F)(F)F

bond: radicals formed; enthalpy of homolysis (kJ/mol)
- C-S: [CH3] (methyl radical) + NC(C(=O)OC[S](=O)=O)C(F)(F)F; 303.4
- C-S: C[S](=O)=O + [CH2]OC(=O)C(N)C(F)(F)F; 278.8
- C-O: [CH2]S(C)(=O)=O + NC(C([O])=O)C(F)(F)F; 371.6
- C-O: CS(=O)(=O)C[O] + NC([C]=O)C(F)(F)F; 416.3
- C-C: CS(=O)(=O)CO[C]=O + N[CH]C(F)(F)F; 346.6
- C-N: CS(=O)(=O)COC(=O)[CH]C(F)(F)F + [NH2] (amino radical); 359.6
- C-C: CS(=O)(=O)COC(=O)[CH]N + F[C](F)F; 313.7
- C-F: CS(=O)(=O)COC(=O)C(N)[C](F)F + [F] (fluorine atom); 531.3
- C-H: [CH2]S(=O)(=O)COC(=O)C(N)C(F)(F)F + [H] (hydrogen atom); 438.0
- C-H: CS(=O)(=O)[CH]OC(=O)C(N)C(F)(F)F + [H] (hydrogen atom); 417.5
- C-H: CS(=O)(=O)COC(=O)[C](N)C(F)(F)F + [H] (hydrogen atom); 340.6
- N-H: CS(=O)(=O)COC(=O)C([NH])C(F)(F)F + [H] (hydrogen atom); 435.5

### CS(=O)(=O)COC(=O)C(N)C(N)=O

- C-S: [CH3] (methyl radical) + NC(=O)C(N)C(=O)OC[S](=O)=O; 306.5
- C-S: C[S](=O)=O + [CH2]OC(=O)C(N)C(N)=O; 288.5
- C-O: [CH2]S(C)(=O)=O + NC(=O)C(N)C([O])=O; 377.4
- C-O: CS(=O)(=O)C[O] + NC(=O)C(N)[C]=O; 427.6
- C-C: CS(=O)(=O)CO[C]=O + N[CH]C(N)=O; 326.6
- C-N: CS(=O)(=O)COC(=O)[CH]C(N)=O + [NH2] (amino radical); 342.4
- C-C: CS(=O)(=O)COC(=O)[CH]N + N[C]=O; 285.6
- C-N: CS(=O)(=O)COC(=O)C(N)[C]=O + [NH2] (amino radical); 435.0
- C-H: [CH2]S(=O)(=O)COC(=O)C(N)C(N)=O + [H] (hydrogen atom); 436.8
- C-H: CS(=O)(=O)[CH]OC(=O)C(N)C(N)=O + [H] (hydrogen atom); 423.0
- C-H: CS(=O)(=O)COC(=O)[C](N)C(N)=O + [H] (hydrogen atom); 306.4
- N-H: CS(=O)(=O)COC(=O)C([NH])C(N)=O + [H] (hydrogen atom); 429.3
- N-H: CS(=O)(=O)COC(=O)C(N)C([NH])=O + [H] (hydrogen atom); 477.1

### CS(=O)(=O)COC(=O)C(N)C=O

- C-S: [CH3] (methyl radical) + NC(C=O)C(=O)OC[S](=O)=O; 305.1
- C-S: C[S](=O)=O + [CH2]OC(=O)C(N)C=O; 281.0
- C-O: CS(=O)(=O)C[O] + NC([C]=O)C=O; 417.0
- C-C: CS(=O)(=O)CO[C]=O + N[CH]C=O; 285.3
- C-N: CS(=O)(=O)COC(=O)[CH]C=O + [NH2] (amino radical); 329.1
- C-C: CS(=O)(=O)COC(=O)[CH]N + [CH]=O (formyl radical); 256.5
- C-H: [CH2]S(=O)(=O)COC(=O)C(N)C=O + [H] (hydrogen atom); 439.6
- C-H: CS(=O)(=O)[CH]OC(=O)C(N)C=O + [H] (hydrogen atom); 424.3
- C-H: CS(=O)(=O)COC(=O)[C](N)C=O + [H] (hydrogen atom); 287.9
- N-H: CS(=O)(=O)COC(=O)C([NH])C=O + [H] (hydrogen atom); 431.4
- C-H: CS(=O)(=O)COC(=O)C(N)[C]=O + [H] (hydrogen atom); 382.5